Computed vibrations (gas phase, harmonic)

**COC(=O)c1ccc2ccc(C(=O)O)nc2c1, C12H9NO4**

Vibrational wavenumbers, cm⁻¹: 42, 58, 94, 95, 97, 148, 165, 177, 251, 266, 293, 305, 351, 375, 412, 484, 485, 527, 546, 596, 629, 636, 644, 734, 750, 762, 775, 791, 813, 824, 850, 886, 938, 962, 971, 999, 1010, 1010, 1115, 1140, 1151, 1158, 1186, 1215, 1225, 1266, 1275, 1314, 1339, 1373, 1416, 1425, 1463, 1478, 1491, 1497, 1508, 1553, 1611, 1642, 1670, 1781, 1834, 3069, 3152, 3184, 3187, 3189, 3217, 3226, 3229, 3617
Zero-point energy: 5.266 eV
Entropy at 298.15 K (vibrations below 60 cm^-1 counted as 60): 498.4 J/(mol K)
Rotational constants (GHz): 1.051, 0.236, 0.193

**CC(C)[C@@H]1O[C@@H](C)[C@@]1(SCc1nsc(O)n1)C(=N\O)/C(Cl)=N/O, C12H17ClN4O4S2**

Vibrational wavenumbers, cm⁻¹: 26, 28, 29, 40, 53, 69, 88, 98, 121, 123, 145, 153, 166, 174, 186, 215, 232, 238, 246, 255, 265, 268, 304, 318, 330, 342, 348, 372, 394, 396, 416, 429, 440, 444, 447, 497, 531, 554, 591, 603, 632, 637, 638, 670, 711, 730, 758, 774, 821, 830, 868, 900, 907, 929, 935, 940, 968, 992, 1014, 1018, 1019, 1049, 1086, 1106, 1137, 1150, 1151, 1164, 1185, 1190, 1227, 1265, 1281, 1300, 1320, 1327, 1344, 1354, 1386, 1392, 1402, 1413, 1419, 1421, 1431, 1435, 1470, 1494, 1497, 1500, 1502, 1511, 1519, 1522, 1574, 1665, 1676, 3016, 3028, 3031, 3046, 3064, 3079, 3100, 3101, 3108, 3118, 3124, 3126, 3147, 3147, 3786, 3824, 3826
Zero-point energy: 8.195 eV
Entropy at 298.15 K (vibrations below 60 cm^-1 counted as 60): 691.4 J/(mol K)
Rotational constants (GHz): 0.360, 0.124, 0.117

**CC(C)[C@@H]1O[C@@H](C)[C@]1(SCc1nsc(O)n1)C(=N/O)/C(Cl)=N/O, C12H17ClN4O4S2**

Vibrational wavenumbers, cm⁻¹: 28, 38, 45, 48, 67, 79, 86, 100, 115, 132, 148, 160, 170, 193, 210, 213, 224, 232, 240, 260, 262, 281, 295, 303, 324, 334, 352, 360, 404, 414, 418, 432, 445, 452, 522, 533, 573, 582, 600, 606, 618, 639, 658, 694, 706, 735, 768, 777, 800, 839, 852, 891, 906, 914, 930, 952, 970, 978, 1002, 1014, 1044, 1066, 1103, 1107, 1121, 1138, 1160, 1170, 1186, 1193, 1213, 1275, 1283, 1306, 1317, 1335, 1353, 1366, 1382, 1398, 1402, 1404, 1419, 1422, 1427, 1454, 1463, 1489, 1495, 1503, 1506, 1512, 1514, 1523, 1575, 1666, 1680, 3027, 3041, 3046, 3062, 3068, 3072, 3095, 3104, 3109, 3115, 3122, 3135, 3146, 3160, 3669, 3777, 3834
Zero-point energy: 8.212 eV
Entropy at 298.15 K (vibrations below 60 cm^-1 counted as 60): 683.6 J/(mol K)
Rotational constants (GHz): 0.291, 0.180, 0.153